Computed acidities (gas phase, 298.15 K, machine-learned potential, ±0.5 kcal/mol):

**CS(=O)(=O)CNc1cccc(CN)c1**

ion formed: atom, deprotonation enthalpy (kcal/mol)
CS(=O)(=O)C[N-]c1cccc(CN)c1: N, 345.7
CS(=O)(=O)[CH-]Nc1cccc(CN)c1: C, 358.2
[CH2-]S(=O)(=O)CNc1cccc(CN)c1: C, 359.6
CS(=O)(=O)CNc1cccc(C[NH-])c1: N, 380.8

**CCCC(=O)NCC(F)(F)F**

CCCC(=O)[N-]CC(F)(F)F: N, 347.6
CC[CH-]C(=O)NCC(F)(F)F: C, 367.3

**NC(Cl)C(=O)NCF**

NC(Cl)C(=O)[N-]CF: N, 341.6
N[C-](Cl)C(=O)NCF: C, 361.5